Bonds broken and formed, computed (isolated molecules, 298.15 K, bond dissociation enthalpies in kcal/mol, from a machine-learned potential, ±0.6 kcal/mol)

CC(=O)Oc1cnc(C(C)C)cn1 + ClCl → Cl + CC(=O)Oc1cnc(C(C)CCl)cn1; broken H-C in CC(=O)Oc1cnc(C(C)C)cn1 102.5, Cl-Cl in ClCl 57.8; formed H-Cl in Cl 103.0, C-Cl in CC(=O)Oc1cnc(C(C)CCl)cn1 86.3; ΔH 160.3 - 189.3 = -29.0 kcal/mol

CC(=O)Oc1cnc(C(F)(F)F)cn1 + ClCl → FC(F)(F)c1cnc(Cl)cn1 + CC(=O)OCl; broken C-O in CC(=O)Oc1cnc(C(F)(F)F)cn1 98.2, Cl-Cl in ClCl 57.8; formed C-Cl in FC(F)(F)c1cnc(Cl)cn1 92.3, O-Cl in CC(=O)OCl 47.0; ΔH 156.0 - 139.3 = 16.7 kcal/mol

CC(=O)Oc1cnc(C2CC2)cn1 + S → CC(=O)OS + c1cnc(C2CC2)cn1; broken O-C in CC(=O)Oc1cnc(C2CC2)cn1 98.0, S-H in S 90.9; formed O-S in CC(=O)OS 61.0, C-H in c1cnc(C2CC2)cn1 108.1; ΔH 188.9 - 169.1 = 19.8 kcal/mol

CC(=O)Oc1cnc(Cl)cn1 + BrBr → CC(=O)OBr + Clc1cnc(Br)cn1; broken O-C in CC(=O)Oc1cnc(Cl)cn1 98.3, Br-Br in BrBr 46.0; formed O-Br in CC(=O)OBr 42.5, C-Br in Clc1cnc(Br)cn1 77.6; ΔH 144.3 - 120.1 = 24.2 kcal/mol